## Geometry (computed, isolated molecules, Å, at the energy minimum)

### CN(c1cnsn1)[C@H](N)C(F)F, C5H8F2N4S

Rotational constants (GHz): 1.428, 0.546, 0.498

20
CN(c1cnsn1)[C@H](N)C(F)F C5H8F2N4S
N -1.5184 1.7405 0.0015
H 1.2689 -1.3090 1.4927
C 0.8641 1.8351 0.2616
N 0.3896 -2.3658 -2.4859
F 1.9447 1.1225 0.6884
N -0.1968 -0.0299 -1.9177
C 0.2680 -2.1618 -1.1919
C 0.1850 -1.1790 1.5153
F 0.8946 3.0233 0.9062
H -0.0848 -0.7027 2.4536
S 0.0930 -0.9542 -3.2343
H -2.3949 1.4123 0.3794
H -0.5189 1.2157 1.7238
H 0.9651 2.0095 -0.8063
N -0.2983 -0.3524 0.4217
H -1.5051 1.5443 -0.9905
H -0.2951 -2.1561 1.4884
H 0.4324 -2.9729 -0.5014
C -0.4136 1.0908 0.6466
C -0.0796 -0.8102 -0.8513

### CC[P@H]CC(C)(C)C, C7H17P

Rotational constants (GHz): 3.659, 0.736, 0.720

25
CC[P@H]CC(C)(C)C C7H17P
H 0.7672 -1.0994 -4.6702
H -0.1771 -0.1837 3.6572
H -1.3654 0.1065 -1.5051
C 0.6743 1.5324 1.7240
H 0.5344 2.2213 0.8918
C -1.6303 0.6083 1.4689
C 0.3351 -0.3959 -3.9599
H -1.9572 1.0560 2.4083
H 1.3648 -0.6580 0.2998
H -0.2019 -1.4503 0.2056
H 0.3120 -1.7809 -2.2933
H -0.7440 -0.3870 -4.1131
C -0.1453 0.2579 1.5346
H 1.1497 -0.9556 2.7836
H 0.7114 0.5986 -4.1974
H 1.7612 -0.7911 -2.3872
P -0.0043 0.4504 -1.3262
H 1.7383 1.3002 1.7964
C 0.0977 -0.6727 2.7214
H -2.2342 -0.2831 1.2896
H 0.3769 2.0405 2.6424
H -0.4936 -1.5848 2.6289
H -1.8344 1.3232 0.6704
C 0.2867 -0.4736 0.2538
C 0.6781 -0.7793 -2.5243

### C=Cc1ccc(SC)[nH]1, C7H9NS

Rotational constants (GHz): 3.015, 0.790, 0.683

18
C=Cc1ccc(SC)[nH]1 C7H9NS
H -2.0639 2.0392 -0.0761
C 3.1574 -0.3586 0.5966
C 0.9601 0.7833 0.3884
S -1.9294 -0.5767 -1.8596
H -3.3855 -2.3552 -1.3137
H 2.8844 -1.1825 -0.0496
H -3.3309 -1.1747 0.0123
C -0.9141 0.3163 -0.7650
H 2.6394 1.4375 1.5365
C 0.0311 1.7700 0.6689
N 0.3673 -0.0908 -0.4807
H 4.1534 -0.3759 1.0107
C -1.1460 1.4783 -0.0578
C -2.7357 -1.7231 -0.7121
C 2.3136 0.6408 0.8800
H 0.8011 -0.8910 -0.9029
H 0.1987 2.6047 1.3279
H -2.0011 -2.3415 -0.2037